**Bonds broken and formed (computed, gas phase, 298.15 K, bond dissociation enthalpies in kcal/mol, ±0.6 kcal/mol)**

C=CCc1cccc(C(C)C)c1 + O -> CC(C)O + C=CCc1ccccc1
Broken: C-C in C=CCc1cccc(C(C)C)c1 100.7, O-H in O 118.6
Formed: C-O in CC(C)O 95.4, C-H in C=CCc1ccccc1 112.5
ΔH = 219.3 - 207.9 = 11.4 kcal/mol

C=CCc1cccc(C(F)(F)F)c1 + O -> C=CCc1cccc(O)c1 + FC(F)F
Broken: C-C in C=CCc1cccc(C(F)(F)F)c1 110.6, O-H in O 118.6
Formed: C-O in C=CCc1cccc(O)c1 111.4, C-H in FC(F)F 106.6
ΔH = 229.2 - 218.0 = 11.2 kcal/mol

C=CCc1cccc(P(C)C)c1 + CCl -> C=CCC + CP(C)c1cccc(Cl)c1
Broken: C-C in C=CCc1cccc(P(C)C)c1 87.9, C-Cl in CCl 83.6
Formed: C-C in C=CCC 75.0, C-Cl in CP(C)c1cccc(Cl)c1 96.6
ΔH = 171.5 - 171.6 = -0.1 kcal/mol

C=Cc1cccc(-c2ccc(F)cc2)c1 + OO -> C=CO + Oc1cccc(-c2ccc(F)cc2)c1
Broken: C-C in C=Cc1cccc(-c2ccc(F)cc2)c1 115.9, O-O in OO 50.1
Formed: C-O in C=CO 109.7, C-O in Oc1cccc(-c2ccc(F)cc2)c1 111.5
ΔH = 166.0 - 221.2 = -55.2 kcal/mol

C=Cc1cccc(-c2ccco2)c1 + Cl -> C=CCl + c1ccc(-c2ccco2)cc1
Broken: C-C in C=Cc1cccc(-c2ccco2)c1 116.0, Cl-H in Cl 103.0
Formed: C-Cl in C=CCl 94.6, C-H in c1ccc(-c2ccco2)cc1 112.7
ΔH = 219.0 - 207.3 = 11.7 kcal/mol